Computed isomers of C5H6N4O3S (isolated molecules, 298.15 K, from a machine-learned potential, ±0.01 eV):

isomer	relative enthalpy (eV)
NC(=O)c1c(S)c(O)nn1/C=N\O	0.043
NC(=O)c1c(S)c(O)nn1/C=N/O	0.000